## Calculated bond dissociation enthalpy by substituent (isolated molecules, 298.15 K, machine-learned potential, ±2 kJ/mol)

| substituent | molecule | product | bond dissociation enthalpy (kJ/mol) |
| --- | --- | --- | --- |
| dimethylamino | CNS(=O)(=O)c1cccc(N(C)C)c1 | CNS(=O)(=O)c1cc[c]c(N(C)C)c1 + [H] | 467.1 |
| ethynyl | C#Cc1cccc(S(=O)(=O)NC)c1 | C#Cc1[c]ccc(S(=O)(=O)NC)c1 + [H] | 478.6 |
| mercapto | CNS(=O)(=O)c1cccc(S)c1 | CNS(=O)(=O)c1cc[c]c(S)c1 + [H] | 474.3 |
| carboxy | CNS(=O)(=O)c1cccc(C(=O)O)c1 | CNS(=O)(=O)c1cc[c]c(C(=O)O)c1 + [H] | 478.9 |
| nitro | CNS(=O)(=O)c1cccc([N+](=O)[O-])c1 | CNS(=O)(=O)c1cc[c]c([N+](=O)[O-])c1 + [H] | 485.0 |
| phenyl | CNS(=O)(=O)c1cccc(-c2ccccc2)c1 | CNS(=O)(=O)c1cc[c]c(-c2ccccc2)c1 + [H] | 472.3 |
| isopropyl | CNS(=O)(=O)c1cccc(C(C)C)c1 | CNS(=O)(=O)c1cc[c]c(C(C)C)c1 + [H] | 472.2 |
| vinyl | C=Cc1cccc(S(=O)(=O)NC)c1 | C=Cc1[c]ccc(S(=O)(=O)NC)c1 + [H] | 474.0 |
| methoxy | CNS(=O)(=O)c1cccc(OC)c1 | CNS(=O)(=O)c1cc[c]c(OC)c1 + [H] | 474.9 |
| acetoxy | CNS(=O)(=O)c1cccc(OC(C)=O)c1 | CNS(=O)(=O)c1cc[c]c(OC(C)=O)c1 + [H] | 481.6 |
| chloro | CNS(=O)(=O)c1cccc(Cl)c1 | CNS(=O)(=O)c1cc[c]c(Cl)c1 + [H] | 480.6 |
| hydroxymethyl | CNS(=O)(=O)c1cccc(CO)c1 | CNS(=O)(=O)c1cc[c]c(CO)c1 + [H] | 472.6 |
| cyclopropyl | CNS(=O)(=O)c1cccc(C2CC2)c1 | CNS(=O)(=O)c1cc[c]c(C2CC2)c1 + [H] | 471.6 |
| hydroxy | CNS(=O)(=O)c1cccc(O)c1 | CNS(=O)(=O)c1cc[c]c(O)c1 + [H] | 477.2 |
| acetyl | CNS(=O)(=O)c1cccc(C(C)=O)c1 | CNS(=O)(=O)c1cc[c]c(C(C)=O)c1 + [H] | 472.3 |
| acetamido | CNS(=O)(=O)c1cccc(NC(C)=O)c1 | CNS(=O)(=O)c1cc[c]c(NC(C)=O)c1 + [H] | 475.3 |
| tert-butyl | CNS(=O)(=O)c1cccc(C(C)(C)C)c1 | CNS(=O)(=O)c1cc[c]c(C(C)(C)C)c1 + [H] | 467.4 |
| fluoro | CNS(=O)(=O)c1cccc(F)c1 | CNS(=O)(=O)c1cc[c]c(F)c1 + [H] | 483.8 |
| methyl | CNS(=O)(=O)c1cccc(C)c1 | CNS(=O)(=O)c1cc[c]c(C)c1 + [H] | 472.3 |
| ethyl | CCc1cccc(S(=O)(=O)NC)c1 | CCc1[c]ccc(S(=O)(=O)NC)c1 + [H] | 472.4 |

| substituent | molecule | product | bond dissociation enthalpy (kJ/mol) |
| --- | --- | --- | --- |
| bromo | OB(O)c1cccc(Br)c1 | OB(O)c1[c]c(Br)ccc1 + [H] | 466.9 |
| aminomethyl | NCc1cccc(B(O)O)c1 | NCc1[c]c(B(O)O)ccc1 + [H] | 461.2 |
| silyl | OB(O)c1cccc([SiH3])c1 | OB(O)c1[c]c([SiH3])ccc1 + [H] | 454.8 |
| H | dihydroxyborylbenzene, OB(O)c1ccccc1 | OB(O)c1[c]cccc1 + [H] | 461.0 |
| methoxycarbonyl | COC(=O)c1cccc(B(O)O)c1 | COC(=O)c1[c]c(B(O)O)ccc1 + [H] | 466.3 |
| chloromethyl | OB(O)c1cccc(CCl)c1 | OB(O)c1[c]c(CCl)ccc1 + [H] | 463.2 |